Relaxed molecules: computed positions (Å); atoms in the order of the SMILES, hydrogens last

**CP(C)C[C@H](N)C(C)(C)C**

atom x y z
C1 -3.226 0.527 -1.722
P2 -2.395 0.814 -0.110
C3 -2.936 -0.711 0.762
C4 -0.687 0.296 -0.584
C5 0.306 0.405 0.581
N6 0.471 1.783 1.050
C7 1.690 -0.223 0.291
C8 2.502 -0.230 1.586
C9 1.530 -1.668 -0.182
C10 2.449 0.572 -0.771
H11 -2.893 1.271 -2.444
H12 -4.303 0.634 -1.600
H13 -3.011 -0.469 -2.114
H14 -2.730 -1.607 0.173
H15 -4.007 -0.652 0.954
H16 -2.431 -0.794 1.723
H17 -0.364 0.953 -1.399
H18 -0.738 -0.721 -0.982
H19 -0.101 -0.160 1.428
H20 0.729 2.376 0.269
H21 -0.421 2.137 1.373
H22 2.010 -0.847 2.342
H23 3.494 -0.646 1.407
H24 2.604 0.776 1.985
H25 0.876 -2.231 0.488
H26 1.121 -1.730 -1.190
H27 2.503 -2.162 -0.190
H28 1.890 0.633 -1.707
H29 3.400 0.085 -0.987
H30 2.669 1.583 -0.428

**N#CC/C=C\F**

atom x y z
N1 2.359 1.785 0.381
C2 1.394 1.307 -0.038
C3 0.162 0.701 -0.550
C4 -0.509 -0.145 0.493
C5 -0.784 -1.430 0.327
F6 -0.471 -2.077 -0.805
H7 0.403 0.107 -1.426
H8 -0.499 1.508 -0.867
H9 -0.788 0.309 1.432
H10 -1.268 -2.066 1.052